# Bonds broken and formed (calculated, isolated molecules, 298.15 K, bond dissociation enthalpies in kcal/mol, ±0.4 kcal/mol)

CSC(F)Cl + ammonia, N -> CSC(N)F + hydrogen chloride, Cl
Broken: C-Cl in CSC(F)Cl 79.0, N-H in ammonia, N 107.2
Formed: C-N in CSC(N)F 90.1, Cl-H in hydrogen chloride, Cl 103.0
ΔH = 186.2 - 193.1 = -6.9 kcal/mol

FC(Cl)Cl + hydrogen sulfide, S -> FC(S)(Cl)Cl + hydrogen, [H][H]
Broken: C-H in FC(Cl)Cl 97.4, S-H in hydrogen sulfide, S 90.9
Formed: C-S in FC(S)(Cl)Cl 68.1, H-H in hydrogen, [H][H] 104.1
ΔH = 188.3 - 172.2 = 16.1 kcal/mol

FC(Cl)c1cccs1 + chlorine, ClCl -> FC(Cl)Cl + 2-chlorothiophene, Clc1cccs1
Broken: C-C in FC(Cl)c1cccs1 106.5, Cl-Cl in chlorine, ClCl 57.8
Formed: C-Cl in FC(Cl)Cl 80.5, C-Cl in 2-chlorothiophene, Clc1cccs1 97.8
ΔH = 164.3 - 178.3 = -14.0 kcal/mol

FC(F)C(F)Cl + chlorine, ClCl -> FC(Cl)Cl + FC(F)Cl
Broken: C-C in FC(F)C(F)Cl 90.0, Cl-Cl in chlorine, ClCl 57.8
Formed: C-Cl in FC(Cl)Cl 80.5, C-Cl in FC(F)Cl 86.2
ΔH = 147.8 - 166.7 = -18.9 kcal/mol